**Heats of reaction, calculated (gas phase, 298.15 K, ±0.7 kcal/mol)**

reaction,heat of reaction (kcal/mol)
OCCCCCC(F)(F)F + C -> CCCCCC(F)(F)F + CO,5.6
OCCCCCC(F)(F)F + ClCl -> OC(Cl)CCCCC(F)(F)F + Cl,-34.6
OCCCCCCO -> C=CCCCCO + O,7.9
OCCCCCCO + C -> CCCCCO + CCO,2.5
OCCCCCCc1ccccc1 -> O=CCCCCCc1ccccc1 + [H][H],16.0
OCCCCCCc1ccccc1 + C -> CCCCCCO + Cc1ccccc1,3.1